# Reaction thermochemistry, calculated (gas phase, 298.15 K, ±0.4 to 0.8 kcal/mol)

reaction: type; reaction enthalpy (kcal/mol); ΔG (kcal/mol)
- C=C(C)CBS + methane, C -> isobutene, C=C(C)C + CBS: exchange of groups with methane; 0.4; -1.2
- C=C(C)CBS + hydrogen, [H][H] -> CC(C)CBS: hydrogenation of the C=C bond; -28.0; -19.1
- C=C(C)CBS + chlorine, ClCl -> C=C(C)C(Cl)BS + hydrogen chloride, Cl: chlorination of a saturated carbon; -29.3; -28.6
- C=C(C)CBS + hydrogen chloride, Cl -> CC(CCl)CBS: addition of hydrogen chloride to the C=C bond; -12.9; -2.1
- C=C(C)CBS + hydrogen bromide, Br -> CC(CBr)CBS: addition of hydrogen bromide to the C=C bond; -15.4; -4.1
- C=C(C)CBS + water, O -> CC(C)(O)CBS: addition of water to the C=C bond; -12.6; -0.8
- C=C(C)CBS + hydrogen chloride, Cl -> CC(C)(Cl)CBS: addition of hydrogen chloride to the C=C bond; -16.3; -4.8
- C=C(C)CBS + 1,3-butadiene, C=CC=C -> CC1(CBS)CC=CCC1: Diels-Alder reaction with 1,3-butadiene; -37.9; -22.2
- C=C(C)CBc1ccncc1 + hydrogen chloride, Cl -> CC(C)(Cl)CBc1ccncc1: addition of hydrogen chloride to the C=C bond; -16.9; -5.8
- C=C(C)CBc1ccncc1 + 1,3-butadiene, C=CC=C -> CC1(CBc2ccncc2)CC=CCC1: Diels-Alder reaction with 1,3-butadiene; -37.7; -22.1
- C=C(C)CBc1ccncc1 + water, O -> CC(C)(O)CBc1ccncc1: addition of water to the C=C bond; -12.4; -0.8
- C=C(C)CBc1ccncc1 + bromine, BrBr -> CC(Br)(CBr)CBc1ccncc1: addition of bromine to the C=C bond; -31.3; -18.7
- C=C(C)CBc1ccncc1 + nitric acid, O[N+](=O)[O-] -> C=C(C)CBc1ccnc([N+](=O)[O-])c1 + water, O: nitration of the aromatic ring with nitric acid; -29.1; -27.5
- C=C(C)CBc1ccncc1 + chlorine, ClCl -> C=C(C)C(Cl)Bc1ccncc1 + hydrogen chloride, Cl: chlorination of a saturated carbon; -28.9; -28.6
- C=C(C)CBc1ccncc1 + chlorine, ClCl -> C=C(CCl)CBc1ccncc1 + hydrogen chloride, Cl: chlorination of a saturated carbon; -27.2; -26.5
- C=CBCN + 1,3-butadiene, C=CC=C -> NCBC1CC=CCC1: Diels-Alder reaction with 1,3-butadiene; -33.5; -19.2
- C=CBCN + hydrogen, [H][H] -> CCBCN: hydrogenation of the C=C bond; -27.2; -19.1
- C=CBCN + bromine, BrBr -> NCBC(Br)CBr: addition of bromine to the C=C bond; -27.8; -16.5
- C=CBCN + water, O -> CC(O)BCN: addition of water to the C=C bond; -5.2; 5.5
- C=CBCN + hydrogen chloride, Cl -> NCBCCCl: addition of hydrogen chloride to the C=C bond; -12.5; -2.2
- C=CBCN + hydrogen bromide, Br -> CC(Br)BCN: addition of hydrogen bromide to the C=C bond; -18.0; -7.1
- C=CBCN + hydrogen chloride, Cl -> CC(Cl)BCN: addition of hydrogen chloride to the C=C bond; -12.9; -2.4
- C=CBCc1ccc(C)cc1 + chlorine, ClCl -> C=CBCc1ccc(C)cc1Cl + hydrogen chloride, Cl: chlorination of the aromatic ring; -31.4; -30.5
- C=CBCc1ccc(C)cc1 + bromine, BrBr -> Cc1ccc(CBC(Br)CBr)cc1: addition of bromine to the C=C bond; -29.3; -17.4
- C=CBCc1ccc(C)cc1 + hydrogen bromide, Br -> Cc1ccc(CBC(C)Br)cc1: addition of hydrogen bromide to the C=C bond; -19.9; -8.6
- C=CBCc1ccc(C)cc1 + chlorine, ClCl -> C=CBCc1ccc(C)c(Cl)c1 + hydrogen chloride, Cl: chlorination of the aromatic ring; -30.5; -29.2
- C=CBCc1ccc(C)cc1 + water, O -> Cc1ccc(CBCCO)cc1: addition of water to the C=C bond; -6.2; 5.1
- C=CBCc1ccc(C)cc1 + chlorine, ClCl -> C=CBCc1ccc(CCl)cc1 + hydrogen chloride, Cl: chlorination of a saturated carbon; -27.4; -26.4
- C=CCBC + hydrogen bromide, Br -> CBCC(C)Br: addition of hydrogen bromide to the C=C bond; -19.8; -8.7
- C=CCBC + water, O -> CBCC(C)O: addition of water to the C=C bond; -12.1; -0.5
- C=CCBC + hydrogen bromide, Br -> CBCCCBr: addition of hydrogen bromide to the C=C bond; -16.5; -6.0
- C=CCBC + water, O -> CBCCCO: addition of water to the C=C bond; -14.5; -0.8
- C=CCBC + 1,3-butadiene, C=CC=C -> CBCC1CC=CCC1: Diels-Alder reaction with 1,3-butadiene; -39.0; -24.0
- C=CCBC + chlorine, ClCl -> C=CCBCCl + hydrogen chloride, Cl: chlorination of a saturated carbon; -26.9; -25.2
- C=CCBC + bromine, BrBr -> CBCC(Br)CBr: addition of bromine to the C=C bond; -32.0; -19.6
- C=CCBCF + chlorine, ClCl -> C=CCBC(F)Cl + hydrogen chloride, Cl: chlorination of a saturated carbon; -30.5; -29.9
- C=CCBCF + 1,3-butadiene, C=CC=C -> FCBCC1CC=CCC1: Diels-Alder reaction with 1,3-butadiene; -38.9; -24.6
- C=CCBCF + methane, C -> propene, C=CC + CBCF: exchange of groups with methane; 1.2; -1.6
- C=CCBCF + water, O -> OCCCBCF: addition of water to the C=C bond; -7.2; 3.3
- C=CCBCF + methane, C -> ethylene, C=C + CCBCF: exchange of groups with methane; 6.3; 4.8
- C=CCBCF + hydrogen chloride, Cl -> CC(Cl)CBCF: addition of hydrogen chloride to the C=C bond; -17.5; -7.1
- C=CCBCF + hydrogen bromide, Br -> CC(Br)CBCF: addition of hydrogen bromide to the C=C bond; -19.4; -8.9
- C=CCBCF + hydrogen chloride, Cl -> FCBCCCCl: addition of hydrogen chloride to the C=C bond; -13.6; -3.5
- C=CCBCSC + bromine, BrBr -> CSCBCC(Br)CBr: addition of bromine to the C=C bond; -29.7; -18.4
- C=CCBCSC + hydrogen, [H][H] -> CCCBCSC: hydrogenation of the C=C bond; -28.7; -20.7
- C=CCBCSC + hydrogen bromide, Br -> CSCBCCCBr: addition of hydrogen bromide to the C=C bond; -16.5; -6.2